A relaxed molecule: computed positions (Å); atoms in the order of the SMILES, hydrogens last

# CN(C)CC(F)=S

atom x y z
C1 -1.487 -0.041 0.422
N2 -0.434 -0.352 -0.528
C3 -0.106 0.793 -1.360
C4 0.716 -1.002 0.075
C5 1.426 -0.158 1.106
F6 2.194 0.773 0.516
S7 1.289 -0.215 2.701
H8 -1.716 -0.922 1.019
H9 -1.227 0.778 1.107
H10 -2.378 0.249 -0.131
H11 -0.996 1.083 -1.917
H12 0.241 1.664 -0.791
H13 0.671 0.516 -2.071
H14 0.384 -1.915 0.564
H15 1.427 -1.251 -0.713